Computed reaction energies (gas phase, 298.15 K, from a machine-learned potential, ±0.03 eV)

reaction	type	ΔH (eV)	ΔG (eV)	log10 K
NC(CC=O)CCO + hydrogen peroxide (OO) -> NC(CCO)CC(=O)O + water (O)	oxidation of the C(=O)-H group with hydrogen peroxide	-3.907	-3.851	65.1
NC(CC=O)CCO -> NC(CC=O)CC=O + hydrogen ([H][H])	loss of hydrogen from the alcohol	0.727	0.320	-5.4
NC(CC=O)CCO + methylamine (CN) -> CN=CCC(N)CCO + water (O)	imine formation with methylamine	-0.192	-0.138	2.3
NC(CC=O)CCO + methanol (CO) -> COC(O)CC(N)CCO	addition of methanol to the carbonyl group	-0.617	-0.069	1.2